# Geometry (calculated, gas phase, Å, at the energy minimum)

38
C13H20N2O2S
H -1.9789 0.3377 2.5114
H -2.9462 0.3047 0.3489
H 0.0609 -1.6682 1.8752
H -1.2931 -3.6404 -1.0037
H -1.5731 1.3406 -0.0353
H 1.2966 -2.7085 0.3081
H 0.7068 -0.3004 -0.0539
C 0.6877 -2.9648 -0.5628
C 1.2906 2.4760 -0.3348
C -1.4679 -1.9985 0.3628
C -0.7502 -3.2469 -0.1396
N 1.5211 3.2459 1.7124
C 0.7450 -1.8134 -1.5595
C -1.2850 0.0462 1.7249
H -1.9121 -0.8932 -1.4706
H 1.8722 3.3896 2.6400
H -0.7779 -4.0240 0.6275
C 0.1347 -0.5572 -0.9506
C -1.3260 -0.7740 -0.5539
H -1.5227 -1.9887 2.5438
C -1.0034 -1.4758 1.7352
C 2.0313 2.3580 0.8174
O 1.5153 2.3710 -2.9220
C -1.8561 0.3542 0.3275
S 1.5748 1.5400 -1.7621
H 2.8694 1.7217 1.0354
N 0.2317 0.6092 -1.8319
H -0.0611 4.6827 1.7064
H 1.7711 -1.6025 -1.8585
C 0.4690 3.9300 1.1518
H -0.3660 0.6104 1.8894
H -0.4355 3.8060 -0.8396
H 0.1803 -2.0770 -2.4613
O 2.7426 0.7544 -1.4939
H 1.1312 -3.8617 -0.9964
H -2.5368 -2.2192 0.4352
H -0.0381 0.4628 -2.7961
C 0.2976 3.4734 -0.1268

Structure: O=S(=O)(N[C@@H]1CCC[C@H]2CCC[C@H]21)c1cc[nH]c1

18
C5H10N2O
C 0.2015 -1.1618 0.1447
H -0.6732 -1.5785 -0.3504
H -1.5372 -1.5186 1.8495
H 1.2888 -1.1069 -1.7616
H 0.8979 0.8943 0.5587
H 0.7200 -2.4962 1.5622
N -0.6751 -1.3557 2.3635
O -0.8878 0.2711 -2.1360
C -0.6850 2.3767 -1.0353
H 0.2499 2.9370 -1.0704
H -1.1233 2.5451 -0.0511
H -1.3593 2.7292 -1.8090
H 2.3470 -0.9430 -0.2592
H -0.6844 -0.3882 2.6572
C 0.4984 0.2756 -0.2312
C -0.4018 0.9108 -1.2240
C 1.3712 -0.8672 -0.7126
N 0.4523 -1.5237 1.5051

Structure: CC(=O)[C@@H]1C[C@H]1NN

19
C6H9N3O
C 0.9132 -0.2467 -0.0261
C 1.7602 -1.3362 0.5325
C -2.3106 0.9725 -1.0788
H -1.0254 -1.1743 -0.0785
H 1.7056 -2.2126 -0.1169
N -2.6102 2.1915 -1.5675
C 1.2047 1.0391 -0.4166
H -1.8775 2.8693 -1.6768
H -3.5528 2.3913 -1.8417
O -3.1098 0.0633 -0.9150
H 2.1658 1.5232 -0.4015
N 0.0780 1.6858 -0.8602
H 2.7946 -0.9949 0.5083
H 1.4525 -0.8684 2.6247
C -0.8856 0.7994 -0.7372
H 0.3434 -2.0847 2.0015
H 2.0173 -2.5166 2.3316
C 1.3710 -1.7247 1.9576
N -0.4343 -0.3764 -0.2393

Structure: CCc1cnc(C(N)=O)[nH]1

26
C8H14FNSSi
C -1.4425 1.4180 0.0083
H -1.5621 3.1040 3.0661
H -0.5061 -0.8176 -2.4301
C 2.1293 -1.9168 -1.3021
H 1.7423 -2.5993 -2.0600
C -0.3021 -0.1485 -1.5888
C -1.6373 0.4088 -1.0776
H 2.0018 0.8551 0.5048
C -0.3213 -2.4091 0.4687
H -2.1819 0.8916 -1.8916
H 0.2933 0.6767 -1.9874
H -0.7721 -3.0737 -0.2705
H -1.1271 -1.9587 1.0511
H 0.2699 -3.0231 1.1496
C -0.6795 3.1607 1.0549
C -1.4324 2.6895 2.0836
H 0.7034 0.4303 1.6162
Si 0.7440 -1.1048 -0.3468
H 2.1778 -0.5347 1.5801
H 2.7828 -2.4878 -0.6409
N -0.6716 2.4670 -0.1047
H -2.2730 -0.3951 -0.7025
F 0.0521 4.2635 1.1214
H 2.7420 -1.1693 -1.8088
C 1.4702 0.0177 0.9588
S -2.2000 1.2555 1.5482

Structure: C[Si](C)(C)CCc1nc(F)cs1

17
C8H7NO
H -1.0302 0.5370 2.6458
H 1.1232 -2.6071 -0.3047
C 1.5094 -1.6234 -0.5884
C -0.7484 0.4703 1.6054
N -2.9956 3.1577 1.4612
C -2.2387 2.3533 1.1124
H -1.3759 1.9674 -1.3751
H 0.2477 0.2450 -2.1240
C 0.1558 -0.4861 1.1764
C -0.0344 0.3136 -1.0852
H 2.4471 -1.4638 -0.0476
O 1.7154 -1.5466 -1.9854
H 2.3650 -2.2062 -2.2305
C -0.9432 1.2773 -0.6657
H 0.5838 -1.1741 1.8944
C 0.5203 -0.5725 -0.1679
C -1.3015 1.3581 0.6788

Structure: N#Cc1ccc(CO)cc1

29
C7H12BrN5O3S
H -3.5456 2.0488 1.4901
H 1.4915 -2.9339 -0.8235
N 1.0385 -2.5059 2.5095
H -2.6223 0.6685 -0.2466
C 1.3194 -0.0116 -0.8908
C -0.0002 -0.2442 -0.1688
H -0.3859 -1.7589 -1.2822
N 1.3501 -2.4025 -1.6750
H 1.6529 -2.9354 -2.4781
H -2.0476 0.0673 1.3116
Br 3.9332 -1.1764 -1.4753
H -2.0610 3.0999 2.9484
H 0.4937 -0.2202 -2.9303
N 1.0506 -1.5402 3.3480
N -0.5976 1.0416 0.1833
S 0.5712 -0.1039 2.6330
C 1.9886 -1.1418 -1.6160
H 2.0811 0.7005 -2.8519
N 0.6562 -2.1765 1.2485
C -2.4753 2.1548 1.2945
C 0.3610 -0.9046 1.1554
H -2.3287 3.0135 0.6357
O -0.6444 1.8571 -0.9942
C 1.4077 -0.0073 -2.3958
C -1.9915 0.9008 0.6127
H -0.0302 2.5653 -0.7864
O -0.8973 -1.0207 -0.9014
H 1.9833 0.6576 -0.3615
O -1.7514 2.3082 2.5072

Structure: N[C@@]1(Br)C[C@H]1[C@@](O)(c1nnns1)N(O)CCO